Geometry, computed (gas phase, Å, at the energy minimum)

24
C10H11NS2
H -0.04 -1.41 2.89
C -1.26 -1.34 -1.25
H -2.28 -1.15 -1.56
N 0.01 4.67 -1.24
C 0.67 -1.31 2.07
H -1.38 0.44 2.22
C -0.74 2.00 0.90
H -0.95 -2.95 -2.66
H -0.81 -0.40 -0.95
S 0.41 -2.69 0.90
C 1.44 1.68 -0.11
H -0.38 -1.36 -3.21
C 0.56 0.03 1.41
C 0.13 3.68 -0.66
H -1.63 2.59 1.02
C -0.47 -2.02 -2.34
C 0.28 2.44 0.05
C 1.58 0.49 0.57
H 2.47 -0.11 0.43
H 2.23 2.04 -0.76
S -1.48 -2.38 0.24
C -0.59 0.80 1.57
H 0.54 -2.26 -2.00
H 1.68 -1.48 2.46
SMILES: CCSSCc1ccc(C#N)cc1

30
C10H19N
C 1.01 -2.52 -2.47
H 0.68 1.20 -0.67
H 1.66 -4.52 -2.59
H 0.81 -1.38 2.44
C -0.64 -0.94 0.23
H 1.57 -0.01 1.62
H 0.56 2.36 1.52
C -0.06 -2.70 -1.44
H -1.44 3.73 2.12
H -0.57 4.44 0.75
C 0.68 -0.34 2.16
H -1.03 -2.40 -1.85
H -2.06 3.53 0.48
C 0.21 -1.90 -0.20
H 1.12 -2.11 0.34
H 0.59 0.26 3.07
H -1.53 -0.73 -0.34
C -1.17 1.11 1.43
C 1.78 -3.50 -2.94
C -0.35 2.29 0.91
C -1.15 3.57 1.08
H 0.64 2.95 -0.90
H -1.47 1.31 2.46
N -0.53 -0.19 1.38
H -0.14 -3.77 -1.20
H -2.10 1.03 0.84
C 0.07 2.09 -0.54
H 1.16 -1.51 -2.83
H 2.54 -3.32 -3.68
H -0.81 1.99 -1.18
SMILES: C=CC/C=C/N(C)CC(C)C

30
C10H19N
H -1.06 -0.12 -1.89
C 0.94 -0.81 -3.87
H 1.00 0.11 2.95
H 0.92 1.89 1.09
H -1.78 0.68 1.81
C -0.90 2.12 3.12
H 0.85 -3.23 -1.71
N 0.02 0.63 -0.28
H 2.44 -1.62 -0.97
C -1.23 0.22 -0.88
H -0.51 -0.57 3.54
H 1.49 -0.08 -3.30
H 0.07 -1.00 1.93
H 1.99 0.29 0.16
H 0.84 -0.65 -4.93
H 0.09 2.49 3.40
C 1.40 -1.31 -1.01
H -1.74 -0.57 -0.32
C 0.49 -2.20 -1.81
H -0.64 2.43 0.49
H -1.39 1.76 4.02
C -0.01 -0.19 2.66
H -0.13 -2.61 -3.89
C -0.77 1.00 2.09
H -1.89 1.09 -0.91
C 1.15 -0.15 -0.37
C 0.42 -1.89 -3.28
H -0.52 -2.21 -1.41
H -1.47 2.96 2.73
C -0.09 1.55 0.83
SMILES: C=CC/C=C\N(C)CC(C)C